Reaction energies, calculated (gas phase, 298.15 K, ±0.02 eV)

{"reaction": "C#CCSCN + hydrogen peroxide (OO) ⇌ C#CCS(=O)CN + water (O)", "type": "oxidation of the sulfur atom with hydrogen peroxide", "heat_of_reaction_ev": -2.308}
{"reaction": "C#CCSCOC + methane (C) ⇌ acetylene (C#C) + CCSCOC", "type": "exchange of groups with methane", "heat_of_reaction_ev": 0.255}
{"reaction": "C#CCSCS + chlorine (ClCl) ⇌ C#CCSC(S)Cl + hydrogen chloride (Cl)", "type": "chlorination of a saturated carbon", "heat_of_reaction_ev": -1.135}
{"reaction": "C#CCSCc1ccc(F)cc1 + nitric acid (O[N+](=O)[O-]) ⇌ C#CCSCc1ccc(F)c([N+](=O)[O-])c1 + water (O)", "type": "nitration of the aromatic ring with nitric acid", "heat_of_reaction_ev": -1.011}